# Calculated isomers of C11H13N3O2S (gas phase, 298.15 K, ±3 kJ/mol)

| isomer | enthalpy above the lowest of these (kJ/mol) |
| --- | --- |
| O=CNC(=O)[C@@H]1CSCCCc2nccnc21 | 0.0 |
| Cc1cc2ccnc(CN)c2cc1S(N)(=O)=O | 25.2 |
| Nc1ccccc1[C@@H](CCO)Oc1ncns1 | 51.8 |
| C[S@@](=O)CNC(=O)[C@@H](N)c1ccc(C#N)cc1 | 74.1 |
| O=C(Nc1ccnnc1)[C@@H]1O[C@H]2CCSC[C@H]21 | 188.7 |
| O=[N+]([O-])[C@@H]1CCCSC[C@@H]1C#Cc1cn[nH]c1 | 488.6 |